## Geometry, computed (isolated molecules, Å, at the energy minimum)

### CC#CC[C@H](O)C#N, C6H7NO

15
C6H7NO
C 2.17 -1.81 -0.58
C 0.91 -1.22 -0.13
C -0.12 -0.74 0.27
C -1.35 -0.07 0.70
C -1.40 1.35 0.13
O -1.31 1.36 -1.27
C -0.35 2.19 0.74
N 0.48 2.84 1.23
H 2.94 -1.05 -0.68
H 2.51 -2.55 0.14
H 2.05 -2.30 -1.54
H -2.22 -0.61 0.32
H -1.41 -0.04 1.79
H -2.37 1.80 0.38
H -0.54 0.85 -1.51

Rotational constants (GHz): 2.998, 1.237, 1.076

### OB(O)[C@H]1CSc2ccccc21, C8H9BO2S

21
C8H9BO2S
O 2.73 -0.46 -0.05
B 2.06 0.73 0.00
O 2.57 1.74 0.76
C 0.69 0.99 -0.76
C 0.63 0.36 -2.16
S 0.19 -1.40 -1.91
C -0.73 -0.97 -0.47
C -1.67 -1.78 0.16
C -2.30 -1.29 1.30
C -2.00 -0.03 1.80
C -1.05 0.77 1.16
C -0.42 0.30 0.02
H 2.26 -1.12 -0.57
H 3.36 1.46 1.22
H 0.51 2.06 -0.82
H 1.58 0.40 -2.70
H -0.15 0.82 -2.77
H -1.91 -2.75 -0.23
H -3.04 -1.91 1.80
H -2.50 0.34 2.68
H -0.80 1.75 1.55

Rotational constants (GHz): 1.189, 0.762, 0.554

### COC(=O)C[C@H](OC(C)=O)N(C)C, C8H15NO4

28
C8H15NO4
C 0.35 -2.36 -3.20
O -0.28 -1.47 -2.27
C 0.27 -0.25 -2.22
O 1.18 0.11 -2.92
C -0.41 0.60 -1.18
C -0.22 0.01 0.21
O -0.71 0.99 1.18
C -2.04 0.99 1.41
C -2.40 1.99 2.47
O -2.82 0.28 0.83
N 1.13 -0.32 0.49
C 1.26 -1.06 1.74
C 2.07 0.78 0.43
H -0.18 -3.30 -3.10
H 0.26 -1.98 -4.21
H 1.40 -2.47 -2.95
H -1.48 0.65 -1.38
H 0.00 1.61 -1.23
H -0.84 -0.88 0.31
H -3.47 1.97 2.63
H -2.08 2.98 2.17
H -1.88 1.74 3.40
H 2.27 -1.46 1.81
H 0.56 -1.90 1.74
H 1.06 -0.44 2.62
H 2.06 1.23 -0.56
H 1.87 1.55 1.18
H 3.07 0.38 0.60

Rotational constants (GHz): 1.156, 0.495, 0.422